## Electron affinities of radicals (computed, gas phase, 298.15 K, machine-learned potential, ±0.5 kcal/mol)

radical	anion	electron affinity (kcal/mol)
[O]B(O)c1ccns1	[O-]B(O)c1ccns1	85.4